Computed geometry (isolated molecules, Å, at the energy minimum):

14
C3H8N2O
H -2.1761 -1.6224 -1.2199
H 2.0591 1.1040 1.5209
H 0.2659 2.2809 -0.6591
H 2.0304 0.1371 -0.5826
C 1.1237 0.5975 -0.1892
H -2.2248 -2.3944 0.2551
O 1.1438 1.9063 -0.7708
C -0.8471 -0.9128 0.1426
N 1.2317 0.5924 1.2464
H -0.3442 -0.0238 -1.6984
N -2.0353 -1.5333 -0.2271
H -0.5670 -1.0529 1.1779
C -0.0940 -0.1429 -0.6504
H 0.4340 1.0643 1.6547
SMILES: N/C=C/[C@H](N)O

14
C3H8N2O
C 0.0298 0.4915 -0.8824
H 0.4757 0.8752 -1.7882
N -1.7452 0.8069 0.7487
H -0.2048 -1.6420 -0.7529
N 0.5526 -0.9291 1.0158
C 0.4902 -0.8641 -0.4314
H 0.9219 -1.8281 1.2962
H -1.3323 0.0840 1.3200
H 2.2996 -0.4601 -1.0116
O 1.7129 -1.2187 -1.0686
H -2.1861 1.5472 1.2628
H -1.2369 2.1508 -0.7537
C -0.9604 1.2011 -0.3153
H 1.1830 -0.2146 1.3606
SMILES: N/C=C\[C@H](N)O

24
C8H13F3
H 1.7435 -0.2553 2.1298
H 0.5291 -2.1550 1.0718
C 1.5320 -0.1971 -0.5355
F 2.3698 -0.6966 -2.6574
C -0.6584 0.9252 -0.0212
C 0.3588 -0.0984 0.4570
C -0.2477 -1.4781 0.7145
H 2.2046 -0.9958 -0.2206
C 1.2290 -0.4509 -1.9907
C -1.8887 0.5724 -0.8013
H 0.1808 0.4642 2.5371
H -0.6871 -1.9176 -0.1757
H -2.1845 1.2383 -1.5968
F 0.6550 0.5965 -2.5935
H -2.0916 -0.4705 -0.9886
H -0.2017 1.8677 -0.3000
H -2.3944 2.0487 0.7912
H -1.0122 -1.4227 1.4886
F 0.4309 -1.5070 -2.1965
C -2.0113 1.0546 0.6193
H 1.3794 1.4073 1.6498
C 0.9553 0.4099 1.7730
H -2.2947 0.3283 1.3663
H 2.1043 0.7319 -0.5206
SMILES: CC(C)(CC(F)(F)F)C1CC1

18
C4H9N3O2
N -1.5339 0.6695 0.3315
H 1.9778 1.2257 2.5837
C -0.3157 0.2927 0.4200
N -0.3390 -0.9851 -2.4095
O 1.8333 -0.7285 -1.8150
H 0.4677 0.8004 3.0168
H 1.1002 -1.2713 0.5428
H -1.2896 -0.9075 -2.0910
H -0.1192 -0.7621 -3.3634
O -2.3393 -0.3147 -0.2907
C 0.2267 -1.0239 -0.0524
C 0.6708 -0.8976 -1.5044
H 1.4761 1.3987 0.3486
C 0.6381 1.2732 1.0366
H 0.1309 2.2342 1.1425
H -3.2130 0.0771 -0.2273
N 1.1586 0.7173 2.2837
H -0.5305 -1.7982 0.0474
SMILES: NC/C(CC(N)=O)=N/O